# Geometry, computed (gas phase, Å, at the energy minimum)

23
C8H9F2NO2S
H -2.213 -2.127 -2.217
S 0.988 -0.249 -2.376
C 1.997 0.007 -0.889
H -2.363 -0.564 0.840
H 1.378 1.215 4.068
H -1.663 0.588 -1.225
C -0.405 -1.117 -1.596
C -1.324 -1.680 -2.657
F -1.719 -0.702 -3.514
H 2.543 -0.901 -0.633
H 1.194 2.819 3.362
F -0.683 -2.622 -3.390
O -2.155 -0.999 0.007
N -0.603 0.885 1.572
H -0.233 1.950 3.956
C -1.178 -0.204 -0.646
C -0.221 0.376 0.335
C 0.512 1.231 2.131
C 1.115 0.442 0.215
H -0.027 -1.964 -1.020
C 0.727 1.841 3.462
H 2.719 0.780 -1.151
O 1.612 0.995 1.367

Structure: Cc1nc2c(o1)CS[C@H](C(F)F)[C@H]2O

23
C8H9F2NO2S
C -1.659 0.147 -0.113
H 2.985 -2.740 -0.959
C 0.808 0.520 -0.581
N 0.026 -1.535 -0.968
H 1.477 2.513 -0.951
H -2.261 0.442 -0.978
H -1.962 -1.737 0.173
C -0.294 -0.245 -0.557
H -2.588 1.788 0.904
C 1.008 1.922 -0.165
H 1.618 1.981 0.734
H 1.605 -3.477 -1.793
O -2.294 -0.922 0.567
O 1.852 -0.264 -1.002
C -1.588 1.358 0.827
C 2.188 -2.570 -1.679
F -1.392 2.073 3.055
H 2.643 -2.309 -2.633
F 0.120 0.670 2.341
S -0.611 2.706 0.112
C 1.295 -1.485 -1.213
H -1.779 0.165 2.632
C -1.197 0.999 2.249

Structure: Cc1nc2c(o1)CS[C@H](C(F)F)[C@@H]2O

39
C18H18N2S
H -3.648 -2.864 1.659
H -4.218 2.364 -1.654
C 1.241 -0.608 -1.283
H 4.654 -3.310 2.566
S -1.642 -0.783 0.613
C 0.864 2.403 -2.125
H -1.818 2.418 -3.036
C -3.955 -1.835 1.843
H 0.765 -0.673 -2.252
C -3.255 0.647 -0.704
H 4.252 -1.310 3.979
C -3.484 1.584 -1.848
N -1.128 1.123 -1.495
C 2.410 -0.419 1.259
H -3.638 -1.564 2.850
C -2.064 2.162 -2.009
C 3.800 -1.372 2.999
H 1.396 1.481 1.390
H 1.829 2.753 -1.766
C 2.639 -1.563 0.453
C 3.008 -0.351 2.542
H -0.046 2.361 -0.180
H 3.631 -3.475 0.332
H 1.029 1.739 -2.973
C -1.923 0.435 -0.563
C 3.460 -2.604 0.951
C 4.028 -2.511 2.195
H -3.794 1.037 -2.742
C 1.582 0.618 0.762
C 1.006 0.538 -0.480
H -5.038 -1.774 1.787
H 2.200 -2.504 -1.440
H 2.828 0.523 3.155
C -3.382 -0.906 0.826
H -1.968 3.060 -1.385
H 0.292 3.265 -2.464
C 0.145 1.658 -1.006
N -4.088 -0.115 0.071
C 2.032 -1.628 -0.827

Structure: Cc1nc2c(s1)N([C@H](C)c1ccc3ccccc3c1)CC2

23
C9H6F3N3OS
C 0.517 0.258 0.511
O 0.866 -0.342 2.758
H -3.177 -2.329 -4.169
H 3.115 1.080 1.151
N 0.982 1.061 -0.456
S -1.473 0.056 -3.323
C -3.573 -1.811 -3.297
C 3.053 1.341 3.257
N 0.420 1.054 -1.658
H -0.872 -1.244 1.198
H -4.296 -1.073 -3.643
C 2.376 1.322 1.913
F 3.574 0.156 3.580
C -0.600 0.227 -1.838
H -4.068 -2.524 -2.645
N -2.208 -1.413 -1.297
C -1.144 -0.645 -0.872
H 2.021 2.325 1.684
C 1.224 0.345 1.831
F 2.228 1.710 4.237
C -2.476 -1.150 -2.537
C -0.551 -0.627 0.373
F 4.064 2.224 3.241

Structure: Cc1nc2cc(C(=O)CC(F)(F)F)nnc2s1

21
C9H6F3NO2
C 0.448 0.329 -3.320
C -0.128 0.402 -1.029
H -1.999 1.679 2.179
O 0.600 -0.149 -2.069
C -1.485 1.329 1.298
H 1.302 -3.323 2.165
H 2.588 -2.159 2.472
H -1.255 1.916 -2.050
N -0.117 -0.481 2.440
C 0.088 -0.152 0.221
H 1.272 -2.349 3.651
O 0.925 -1.170 0.565
F -0.800 0.201 -3.768
C 1.523 -2.348 2.596
F 1.247 -0.366 -4.104
C -0.565 0.288 1.363
C 0.733 -1.297 1.919
C -1.704 1.889 0.049
C -1.042 1.442 -1.106
F 0.776 1.617 -3.418
H -2.408 2.701 -0.055

Structure: Cc1nc2cccc(OC(F)(F)F)c2o1

16
C7H6N2S
N 0.316 -0.391 1.185
C 1.843 1.538 -1.565
H -0.756 -1.727 3.087
H 2.585 0.995 0.385
C -0.869 -0.910 1.148
C -0.433 0.232 -0.958
H 2.736 2.074 -1.856
H -1.716 -2.696 1.952
H -2.387 -1.210 2.617
H -1.035 0.852 -2.943
C 1.768 0.942 -0.318
N 0.862 1.509 -2.487
C 0.591 0.266 -0.001
C -1.471 -1.684 2.270
S -1.775 -0.656 -0.329
C -0.259 0.865 -2.188

Structure: Cc1nc2ccncc2s1